# Calculated vibrations (gas phase, harmonic)

## C=C(C)[C@H](O)CC=O, C6H10O2

Frequencies (harmonic, cm-1): 55, 81, 157, 171, 179, 240, 280, 349, 438, 525, 532, 556, 652, 735, 770, 859, 908, 922, 965, 997, 1031, 1068, 1102, 1119, 1236, 1245, 1316, 1335, 1386, 1409, 1419, 1433, 1441, 1468, 1487, 1505, 1709, 1767, 2946, 3024, 3034, 3040, 3078, 3108, 3138, 3142, 3231, 3794
Zero-point energy: 94.9 kcal/mol
Entropy at 298.15 K (vibrations below 60 cm^-1 counted as 60): 390.6 J/(mol K)
Rotational constants (GHz): 4.047, 1.184, 1.132

## C=C(C)[C@H](O)CF, C5H9FO

Frequencies (harmonic, cm-1): 41, 123, 165, 198, 284, 335, 371, 389, 501, 514, 563, 731, 870, 924, 939, 987, 1016, 1038, 1078, 1122, 1153, 1246, 1277, 1298, 1346, 1412, 1416, 1440, 1456, 1493, 1500, 1506, 1709, 2990, 3032, 3072, 3091, 3131, 3139, 3158, 3258, 3829
Zero-point energy: 84.5 kcal/mol
Entropy at 298.15 K (vibrations below 60 cm^-1 counted as 60): 367.3 J/(mol K)
Rotational constants (GHz): 4.241, 1.776, 1.394

## C=C(C)[C@H](O)CN, C5H11NO

Frequencies (harmonic, cm-1): 48, 121, 173, 191, 256, 277, 324, 379, 521, 536, 570, 583, 733, 817, 859, 919, 936, 982, 1006, 1033, 1068, 1086, 1139, 1181, 1284, 1315, 1331, 1364, 1405, 1410, 1438, 1469, 1486, 1502, 1506, 1659, 1706, 2976, 3022, 3039, 3098, 3108, 3136, 3142, 3230, 3516, 3606, 3727
Zero-point energy: 100.4 kcal/mol
Entropy at 298.15 K (vibrations below 60 cm^-1 counted as 60): 372.6 J/(mol K)
Rotational constants (GHz): 4.352, 1.657, 1.535

## C=C(C)[C@H](O)CP(C)C, C7H15OP

Frequencies (harmonic, cm-1): 58, 84, 96, 155, 170, 195, 208, 233, 236, 285, 298, 359, 384, 423, 454, 523, 609, 672, 708, 730, 735, 800, 830, 854, 910, 923, 932, 948, 970, 1008, 1015, 1067, 1107, 1187, 1216, 1270, 1314, 1316, 1332, 1372, 1413, 1430, 1443, 1451, 1469, 1470, 1478, 1484, 1493, 1503, 1705, 3022, 3026, 3027, 3029, 3038, 3087, 3091, 3110, 3113, 3126, 3129, 3135, 3151, 3246, 3750
Zero-point energy: 130.7 kcal/mol
Entropy at 298.15 K (vibrations below 60 cm^-1 counted as 60): 444.3 J/(mol K)
Rotational constants (GHz): 1.971, 0.938, 0.802